Calculated conformers of C#CC(C)(C)CSC (isolated molecules, atoms numbered as in the SMILES, hydrogens last, ±0.1 kcal/mol)

conformer: shape | energy above the lowest (kcal/mol)
1: C2-C3-C6-S7 -62°; C3-C6-S7-C8 93° | 0.00
2: C2-C3-C6-S7 179°; C3-C6-S7-C8 -97° | 0.01
3: C2-C3-C6-S7 180°; C3-C6-S7-C8 180° | 0.47
4: C2-C3-C6-S7 63°; C3-C6-S7-C8 97° | 0.80
5: C2-C3-C6-S7 -64°; C3-C6-S7-C8 178° | 1.03